Computed enthalpies of homolysis (gas phase, 298.15 K, ±2 kJ/mol):

**Sc1cccc(C2CC2)c1-c1ccccc1**

bond: radicals formed | enthalpy of homolysis (kJ/mol)
- C-S: sulfanyl radical ([SH]) + [c]1cccc(C2CC2)c1-c1ccccc1 | 368
- C-C: Sc1ccc[c]c1-c1ccccc1 + [CH]1CC1 | 468
- C-C: Sc1[c]c(C2CC2)ccc1 + phenyl radical ([c]1ccccc1) | 485
- S-H: [S]c1cccc(C2CC2)c1-c1ccccc1 + hydrogen atom ([H]) | 343
- C-H: Sc1[c]ccc(C2CC2)c1-c1ccccc1 + hydrogen atom ([H]) | 473
- C-H: Sc1c[c]cc(C2CC2)c1-c1ccccc1 + hydrogen atom ([H]) | 471
- C-H: Sc1cc[c]c(C2CC2)c1-c1ccccc1 + hydrogen atom ([H]) | 469
- C-H: Sc1cccc([C]2CC2)c1-c1ccccc1 + hydrogen atom ([H]) | 404
- C-H: Sc1cccc(C2[CH]C2)c1-c1ccccc1 + hydrogen atom ([H]) | 453
- C-H: Sc1cccc(C2CC2)c1-c1[c]cccc1 + hydrogen atom ([H]) | 473
- C-H: Sc1cccc(C2CC2)c1-c1c[c]ccc1 + hydrogen atom ([H]) | 471
- C-H: Sc1cccc(C2CC2)c1-c1cc[c]cc1 + hydrogen atom ([H]) | 472

**CCc1cc2ccc(CO)cc2o1**

- C-C: methyl radical ([CH3]) + [CH2]c1cc2ccc(CO)cc2o1 | 312
- C-C: ethyl radical ([CH2]C) + OCc1ccc2c[c]oc2c1 | 470
- C-C: CCc1cc2cc[c]cc2o1 + [CH2]O | 416
- C-O: [CH2]c1ccc2cc(CC)oc2c1 + hydroxyl radical ([OH]) | 338
- C-H: [CH2]Cc1cc2ccc(CO)cc2o1 + hydrogen atom ([H]) | 428
- C-H: C[CH]c1cc2ccc(CO)cc2o1 + hydrogen atom ([H]) | 353
- C-H: CCc1[c]c2ccc(CO)cc2o1 + hydrogen atom ([H]) | 502
- C-H: CCc1cc2[c]cc(CO)cc2o1 + hydrogen atom ([H]) | 474
- C-H: CCc1cc2c[c]c(CO)cc2o1 + hydrogen atom ([H]) | 476
- C-H: CCc1cc2ccc([CH]O)cc2o1 + hydrogen atom ([H]) | 347
- O-H: CCc1cc2ccc(C[O])cc2o1 + hydrogen atom ([H]) | 439
- C-H: CCc1cc2ccc(CO)[c]c2o1 + hydrogen atom ([H]) | 481